Conformers, computed (gas phase, atoms numbered as in the SMILES, hydrogens last, ±0.1 kcal/mol)

**C#Cn1cnc(OC(F)(F)F)c1**

conformer,shape,relative energy (kcal/mol)
1,N5-C6-O7-C8 180°; C6-O7-C8-F9 180°,0.00
2,N5-C6-O7-C8 1°; C6-O7-C8-F9 61°,0.48

**C=C[C@@H](OC(=O)CCC)C(F)(F)F**

conformer,shape,relative energy (kcal/mol)
1,C1-C2-C3-O4 4°; C2-C3-O4-C5 -126°; C3-O4-C5-O6 3°; O4-C5-C7-C8 -163°; C5-C7-C8-C9 69°,0.00
2,C1-C2-C3-O4 126°; C2-C3-O4-C5 -132°; C3-O4-C5-O6 1°; O4-C5-C7-C8 147°; C5-C7-C8-C9 -67°,0.08
3,C1-C2-C3-O4 4°; C2-C3-O4-C5 -130°; C3-O4-C5-O6 1°; O4-C5-C7-C8 153°; C5-C7-C8-C9 -67°,0.08
4,C1-C2-C3-O4 126°; C2-C3-O4-C5 -129°; C3-O4-C5-O6 2°; O4-C5-C7-C8 -180°; C5-C7-C8-C9 180°,0.12
5,C1-C2-C3-O4 5°; C2-C3-O4-C5 -125°; C3-O4-C5-O6 2°; O4-C5-C7-C8 -178°; C5-C7-C8-C9 -180°,0.15

**CP(C)[C@@]1(OCc2[nH]cnc2C=O)Cc2csnc2C1**

conformer,shape,relative energy (kcal/mol)
1,C1-P2-C4-O5 173°; P2-C4-O5-C6 81°; C4-O5-C6-C7 95°; O5-C6-C7-N8 39°; N10-C11-C12-O13 -176°,0.00
2,C1-P2-C4-O5 -74°; P2-C4-O5-C6 95°; C4-O5-C6-C7 91°; O5-C6-C7-N8 42°; N10-C11-C12-O13 -174°,1.57
3,C1-P2-C4-O5 51°; P2-C4-O5-C6 178°; C4-O5-C6-C7 179°; O5-C6-C7-N8 -13°; N10-C11-C12-O13 -179°,1.66
4,C1-P2-C4-O5 -51°; P2-C4-O5-C6 178°; C4-O5-C6-C7 89°; O5-C6-C7-N8 39°; N10-C11-C12-O13 174°,1.70
5,C1-P2-C4-O5 -48°; P2-C4-O5-C6 97°; C4-O5-C6-C7 -166°; O5-C6-C7-N8 -16°; N10-C11-C12-O13 -178°,2.93

**CO/C(CCF)=N\Cc1ccc(Cl)cc1**

conformer,shape,relative energy (kcal/mol)
1,C1-O2-C3-C4 -1°; O2-C3-C4-C5 178°; C3-C4-C5-F6 -179°; C3-N7-C8-C9 175°; N7-C8-C9-C10 159°,0.00
2,C1-O2-C3-C4 -1°; O2-C3-C4-C5 -178°; C3-C4-C5-F6 -180°; C3-N7-C8-C9 84°; N7-C8-C9-C10 67°,0.12
3,C1-O2-C3-C4 0°; O2-C3-C4-C5 -180°; C3-C4-C5-F6 180°; C3-N7-C8-C9 180°; N7-C8-C9-C10 89°,0.83

**C#CCS(=O)(=O)NCOC(C)=O**

conformer,shape,relative energy (kcal/mol)
1,C2-C3-S4-O5 167°; C3-S4-N7-C8 70°; S4-N7-C8-O9 -77°; N7-C8-O9-C10 -71°; C8-O9-C10-C11 -180°,0.00
2,C2-C3-S4-O5 -57°; C3-S4-N7-C8 -106°; S4-N7-C8-O9 -82°; N7-C8-O9-C10 -67°; C8-O9-C10-C11 179°,2.38
3,C2-C3-S4-O5 59°; C3-S4-N7-C8 -134°; S4-N7-C8-O9 -72°; N7-C8-O9-C10 -67°; C8-O9-C10-C11 179°,2.92
4,C2-C3-S4-O5 -57°; C3-S4-N7-C8 76°; S4-N7-C8-O9 -75°; N7-C8-O9-C10 -176°; C8-O9-C10-C11 178°,3.67
5,C2-C3-S4-O5 58°; C3-S4-N7-C8 105°; S4-N7-C8-O9 82°; N7-C8-O9-C10 -174°; C8-O9-C10-C11 178°,4.97

**C#CCCSCF**

conformer,shape,relative energy (kcal/mol)
1,C2-C3-C4-S5 179°; C3-C4-S5-C6 76°; C4-S5-C6-F7 -76°,0.00
2,C2-C3-C4-S5 179°; C3-C4-S5-C6 79°; C4-S5-C6-F7 72°,0.59
3,C2-C3-C4-S5 67°; C3-C4-S5-C6 -95°; C4-S5-C6-F7 -73°,0.68
4,C2-C3-C4-S5 -180°; C3-C4-S5-C6 178°; C4-S5-C6-F7 72°,0.96
5,C2-C3-C4-S5 -67°; C3-C4-S5-C6 -81°; C4-S5-C6-F7 74°,0.97